# Isomers, computed (gas phase, 298.15 K, ±2 kJ/mol)

## C9H20O2SSi

isomer: relative enthalpy (kJ/mol)
CC[Si@@](C)(CO)[C@@]1(SC)CCCO1: 155
C[Si](C)(C)[C@@H]1CCC[C@H]1S(C)(=O)=O: 62
CSC[C@@H](C)OC(=O)C[Si](C)(C)C: 0

## C7H11NO4S

CC(=O)N[C@@H](O)/C=C/C(=O)[S@@](C)=O: 94
CS(=O)(=O)C[C@@](N)(O)c1ccco1: 70
CC(=O)CC[C@@](O)(C#N)S(C)(=O)=O: 56
CC(=O)N/C=C\C(=O)CS(C)(=O)=O: 0